**Geometry (computed, isolated molecules, Å, at the energy minimum)**

CCO[C@@]12CCC[C@@H](/C=C\[C@H]3CCCCN3)C[C@H]1CCC2, C19H33NO

Rotational constants (GHz): 0.622, 0.135, 0.127

54
CCO[C@@]12CCC[C@@H](/C=C\[C@H]3CCCCN3)C[C@H]1CCC2 C19H33NO
C -2.1083 -1.8060 0.6924
H -3.1064 -2.0662 1.0485
H 0.1083 -5.1854 0.4421
H 1.2397 -5.5915 2.6318
C 0.1674 -3.7444 -1.8529
H 1.7206 5.9069 0.1585
H -1.2447 5.8323 -0.5550
N 0.8070 3.2703 -0.1007
C -0.8322 0.4153 0.1825
H 1.2257 0.3083 -0.3395
H -1.4468 -1.8522 1.5620
H 1.0087 6.4612 -1.3529
C -0.4314 5.9157 0.1728
H -1.2505 3.2869 -0.0714
C -0.5357 2.3926 1.7316
H 2.3289 -3.9337 -1.7879
C 1.4527 -4.6964 2.0484
H 1.7250 -3.3762 -3.3361
C -2.1452 -0.3879 0.1142
O 0.6059 -3.1716 0.4622
C 1.0056 4.3174 -1.0984
H 0.1027 -4.8041 -1.6081
C 0.9006 5.7348 -0.5452
H -0.7401 0.4239 2.3800
C 0.2870 -4.3664 1.1455
H 1.6429 -3.8721 2.7334
C -0.6037 4.8427 1.2410
H -1.5817 4.9253 1.7205
C 1.7115 -1.8465 -1.7520
C -0.1994 -2.8372 -0.6765
H -1.9601 -3.8496 -0.0020
H -0.5030 6.9101 0.6147
C 0.4428 -0.4047 -0.0730
H 2.4702 -1.7848 -0.9723
H 0.7664 -0.8899 0.8497
C -1.6817 -2.8486 -0.3391
H -0.5428 -3.5569 -2.6610
H -0.4464 2.7458 2.7540
H 1.5832 3.2620 0.5524
C 1.5806 -3.2996 -2.2597
C -0.7038 1.0850 1.5176
H -0.8815 1.1896 -0.5855
H -0.6247 -4.2362 1.7383
H -2.2384 -2.6768 -1.2644
H 1.9728 4.1536 -1.5738
H 0.1509 4.9796 2.0231
H -2.4644 -0.4567 -0.9292
H -0.3130 -1.1390 -1.9577
H 1.9944 -1.1483 -2.5391
H 2.3519 -4.8674 1.4595
H 0.2415 4.1791 -1.8700
H -2.9141 0.1965 0.6237
C 0.3465 -1.4780 -1.1505
C -0.4414 3.4397 0.6535

CCO[C@@]12CCC[C@@H](OC)[C@@H]1NCC2, C11H21NO2

Rotational constants (GHz): 1.137, 0.490, 0.409

35
CCO[C@@]12CCC[C@@H](OC)[C@@H]1NCC2 C11H21NO2
H -1.0919 1.6458 -2.9867
H 1.2360 1.1705 -2.2261
H -1.0522 -0.0838 2.1126
O 0.3462 -1.6512 0.7778
O -2.5115 1.7489 -0.8364
H 1.7578 1.2688 -0.0364
H 2.2299 0.0482 1.1322
C -0.9208 0.1951 0.1328
H -2.5282 2.5638 1.0738
C -2.7401 2.8355 0.0410
C 1.2552 -3.5236 1.8868
N -0.9165 0.7125 1.5037
H -2.1220 3.6940 -0.2420
H 0.7593 1.0024 2.7452
H -3.7872 3.1067 -0.0665
C 0.5498 0.3430 -2.4253
H 0.2181 -1.6708 -1.7613
H 0.4678 2.2994 1.6007
C 1.4563 -2.5282 0.7686
C 0.8239 -0.8095 -1.4656
C 1.3728 0.5404 0.6774
C -1.1668 1.3110 -0.8813
H 1.8704 -1.1143 -1.5295
H 2.0637 -4.2534 1.8980
H -0.5050 2.1601 -0.6576
C 0.4535 1.2162 1.7235
H -1.5827 0.0218 -2.5274
H 0.7462 0.0185 -3.4474
H 0.3125 -4.0508 1.7534
H 2.3903 -1.9760 0.9142
H 1.5259 -3.0448 -0.1931
H 1.2304 -3.0142 2.8483
C -0.8856 0.8312 -2.2929
H -1.7140 -0.5438 0.0131
C 0.4586 -0.4694 -0.0274

CCO[C@@]12CCC[C@]13NCC[C@@H]3CC2, C12H21NO

Rotational constants (GHz): 1.187, 0.600, 0.499

35
CCO[C@@]12CCC[C@]13NCC[C@@H]3CC2 C12H21NO
C 1.1436 1.2635 -0.6623
H -1.3724 -0.6280 -3.8088
H 1.4824 1.3663 4.3305
C 0.7653 -0.0029 0.0797
H 2.3439 -1.2862 0.8965
H -0.1883 1.3386 3.7514
H -0.3787 2.5763 0.1450
C 1.2751 0.9563 2.2307
H 1.5113 1.0004 -1.6508
H 2.2532 0.4752 2.1271
H 0.5837 -3.2524 -0.1059
H -2.2327 -1.4128 -2.4761
H 0.6942 -0.1756 3.9618
H -2.0413 0.9926 -0.0138
H -3.0917 0.7494 -2.1154
O 0.3175 0.3195 1.4097
H -0.2856 2.6411 -1.6080
H 0.4911 -2.6331 1.5274
H 1.8973 1.8673 -0.1605
C -0.2279 1.9727 -0.7496
C -0.5107 -0.4389 -0.6384
C -2.0061 0.7218 -2.1902
C -0.9272 -1.6662 0.1705
N -0.2327 -0.7934 -2.0434
H 0.0958 -1.7483 -2.1196
H -1.4243 -1.3782 1.0933
H -1.5953 -2.3184 -0.3924
C 1.5533 -1.2993 0.1483
H -1.6993 1.5323 -2.8501
C -1.3185 0.8569 -0.8146
C 0.4443 -2.3439 0.4798
H 1.3913 2.0051 1.9381
H 2.0163 -1.5013 -0.8180
C 0.7875 0.8653 3.6576
C -1.5144 -0.6219 -2.7293

CCO[C@@]12CCC[C@]13NCC[C@H]3CC2, C12H21NO

Rotational constants (GHz): 1.224, 0.589, 0.497

35
CCO[C@@]12CCC[C@]13NCC[C@H]3CC2 C12H21NO
H -2.8988 1.4822 0.3815
C 2.0482 -0.7695 -0.4607
H -0.6502 -1.2877 -3.5122
C -1.6453 0.2838 -0.9488
O 0.2611 -0.2313 1.3993
H 1.3642 1.0496 2.5968
H 2.5047 1.0112 0.7865
H 1.9003 -1.3126 3.1653
H -2.1776 -1.6891 -1.7349
H 0.2968 -1.9982 0.0761
C -1.9967 0.8731 0.4176
C -0.1609 -0.0685 -0.9286
H -1.3618 0.2860 -3.8690
C -2.1573 -0.6415 -2.0336
C 0.9996 -0.8439 3.5579
H 0.9875 -0.0284 -2.6558
H -1.5992 1.2251 -1.5082
C -0.7066 1.7561 0.5812
H -0.7088 2.5441 -0.1729
C 0.6252 -1.3793 -0.7504
C -1.0068 -0.3578 -3.0662
C 0.5684 0.3021 2.6712
C 1.8541 0.7344 -0.0412
H 1.2006 -0.4886 4.5681
H -3.1282 -0.3723 -2.4451
H -2.0784 0.1558 1.2303
N 0.1091 0.3578 -2.3291
H -0.6154 2.2233 1.5588
H -0.3083 0.7981 3.1012
H 2.6934 -0.8382 -1.3371
H 2.5334 -1.3241 0.3386
H 2.0467 1.4095 -0.8745
C 0.3734 0.7118 0.2940
H 0.2144 -1.5966 3.6056
H 0.6192 -1.9765 -1.6615

CCO[C@@]12CCC[C@@H]1CC2, C9H16O

Rotational constants (GHz): 2.477, 0.910, 0.812

26
CCO[C@@]12CCC[C@@H]1CC2 C9H16O
H 1.5215 -2.5023 -0.3607
C 0.4370 -2.4107 -0.4480
H -1.8655 0.7599 1.0539
C 0.0870 -1.6658 -1.7409
H 0.4143 -1.5879 1.6011
C -0.0968 -1.4954 0.6462
H 2.3948 2.7601 1.3726
H 1.4520 -0.0247 -1.4236
C 0.3743 -0.2029 -1.3941
H -2.0399 -1.5682 1.7498
C 0.5963 2.1795 0.3581
H 1.3045 4.1016 0.9980
H -0.9722 -1.7952 -1.9740
C 1.3506 3.0627 1.3217
H -2.1506 -2.1041 0.0700
C -1.6142 0.0489 0.2693
O 0.6930 0.8437 0.8167
H 0.9222 2.9882 2.3192
H 1.0167 2.2638 -0.6494
H 0.6535 -2.0135 -2.6032
H 0.0106 -3.4133 -0.4029
H -2.1999 0.2743 -0.6214
C -0.0820 -0.0566 0.0596
C -1.6405 -1.4224 0.7494
H -0.1102 0.5017 -2.0702
H -0.4567 2.4785 0.3030

CCO[C@]12CCC[C@@H]1CCC2, C10H18O

Rotational constants (GHz): 1.339, 1.086, 0.804

29
CCO[C@]12CCC[C@@H]1CCC2 C10H18O
C 1.7027 1.7574 -0.1301
H -1.6299 0.6819 1.9762
H -1.9642 0.3001 -1.5028
C 2.1606 0.4135 0.5148
C -0.2237 0.4241 0.3754
H 0.8199 -2.1404 0.7652
H -0.0579 -1.3577 -3.2217
H -0.3526 2.3328 -0.7218
H 2.2233 2.6110 0.3014
H 2.4248 -0.3069 -0.2570
C -1.4445 -0.0221 1.1636
H 1.0111 -1.8554 2.4954
C 0.9188 -0.0481 1.2632
H 1.9204 1.7567 -1.1969
H -1.3277 -1.5222 2.7548
H -1.6619 -0.8078 -3.7250
H -0.5640 0.9386 -2.3692
H 3.0231 0.5436 1.1663
H -1.4954 -1.9712 -2.4003
C 0.1720 1.8667 0.1099
C -0.9684 0.0461 -1.8805
H -2.3528 -0.0812 0.5659
C -1.0109 -1.4098 1.7188
H 0.8327 0.5428 2.1826
O -0.1233 -0.3589 -0.8224
C -1.0531 -1.0936 -2.8680
C 0.5394 -1.4841 1.5871
H -1.4785 -2.2130 1.1530
H -0.0400 2.4573 1.0022